Bond strengths (calculated, isolated molecules, 298.15 K, some bonds left out, machine-learned potential, ±2 kJ/mol):

FC(F)(F)OCOCOCc1ccc(Cl)cc1:

bond: radicals formed | bond dissociation enthalpy (kJ/mol)
C-F: fluorine atom ([F]) + F[C](F)OCOCOCc1ccc(Cl)cc1 | 534
C-H: FC(F)(F)OCOCOCc1c[c]c(Cl)cc1 + hydrogen atom ([H]) | 479
C-H: FC(F)(F)OCOCOCc1[c]cc(Cl)cc1 + hydrogen atom ([H]) | 474
C-C: [CH2]OCOCOC(F)(F)F + Clc1cc[c]cc1 | 424
C-O: F[C](F)F + [O]COCOCc1ccc(Cl)cc1 | 424
C-H: FC(F)(F)O[CH]OCOCc1ccc(Cl)cc1 + hydrogen atom ([H]) | 416
C-O: [O]C(F)(F)F + [CH2]OCOCc1ccc(Cl)cc1 | 416
C-H: FC(F)(F)OCO[CH]OCc1ccc(Cl)cc1 + hydrogen atom ([H]) | 410
C-Cl: FC(F)(F)OCOCOCc1cc[c]cc1 + chlorine atom ([Cl]) | 406
C-O: [CH2]OCOC(F)(F)F + [O]Cc1ccc(Cl)cc1 | 377
C-O: [CH2]OC(F)(F)F + [O]COCc1ccc(Cl)cc1 | 372
C-O: [O]COC(F)(F)F + [CH2]OCc1ccc(Cl)cc1 | 371
C-H: FC(F)(F)OCOCO[CH]c1ccc(Cl)cc1 + hydrogen atom ([H]) | 351
C-O: [O]COCOC(F)(F)F + [CH2]c1ccc(Cl)cc1 | 301

CCOc1c(C(=O)C(=O)OP(C)C)n[nH]c1Cl:

C-O: CC[O] + CP(C)OC(=O)C(=O)c1[c]c(Cl)[nH]n1 | 445
C-C: CCOc1[c]n[nH]c1Cl + CP(C)OC(=O)[C]=O | 425
C-Cl: CCOc1[c][nH]nc1C(=O)C(=O)OP(C)C + chlorine atom ([Cl]) | 420
C-H: [CH2]P(C)OC(=O)C(=O)c1n[nH]c(Cl)c1OCC + hydrogen atom ([H]) | 416
C-H: C[CH]Oc1c(C(=O)C(=O)OP(C)C)n[nH]c1Cl + hydrogen atom ([H]) | 408
N-H: CCOC1=C(Cl)[N]N=C1C(=O)C(=O)OP(C)C + hydrogen atom ([H]) | 396
C-C: methyl radical ([CH3]) + [CH2]Oc1c(C(=O)C(=O)OP(C)C)n[nH]c1Cl | 382
C-C: CCOc1c([C]=O)n[nH]c1Cl + CP(C)O[C]=O | 330
C-P: CCOc1c(C(=O)C(=O)O[P]C)n[nH]c1Cl + methyl radical ([CH3]) | 318
C-O: ethyl radical ([CH2]C) + CP(C)OC(=O)C(=O)c1n[nH]c(Cl)c1[O] | 273
C-O: CCOc1c(C(=O)[C]=O)n[nH]c1Cl + CP(C)[O] | 264

C#Cc1ncc(CO)cn1:

C-H: [C]#Cc1ncc(CO)cn1 + hydrogen atom ([H]) | 560
C-C: [C]#C + OCc1cn[c]nc1 | 557
C-H: C#Cc1n[c]c(CO)cn1 + hydrogen atom ([H]) | 444
O-H: C#Cc1ncc(C[O])cn1 + hydrogen atom ([H]) | 443
C-C: C#Cc1nc[c]cn1 + [CH2]O | 421
C-H: C#Cc1ncc([CH]O)cn1 + hydrogen atom ([H]) | 342
C-O: C#Cc1ncc([CH2])cn1 + hydroxyl radical ([OH]) | 335

FC(F)(F)c1nccc(Cl)n1:

C-F: fluorine atom ([F]) + F[C](F)c1nccc(Cl)n1 | 489
C-H: FC(F)(F)c1nc[c]c(Cl)n1 + hydrogen atom ([H]) | 487
C-H: FC(F)(F)c1n[c]cc(Cl)n1 + hydrogen atom ([H]) | 455
C-C: F[C](F)F + Clc1ccn[c]n1 | 431
C-Cl: FC(F)(F)c1n[c]ccn1 + chlorine atom ([Cl]) | 386